Calculated positions (Å), a relaxed molecule. Atoms in the order of the SMILES, hydrogens last

atom	x (Å)	y (Å)	z (Å)
C1	-1.165	1.949	2.490
C2	-0.563	0.570	2.256
C3	-0.103	0.352	0.825
C4	-1.221	0.383	-0.220
C5	-0.597	-0.264	-1.466
C6	0.555	-1.159	-0.948
O7	1.825	-0.695	-1.383
C8	2.056	-0.965	-2.743
C9	0.511	-1.022	0.570
H10	-2.051	2.102	1.877
H11	-1.455	2.084	3.532
H12	-0.447	2.731	2.239
H13	0.283	0.422	2.932
H14	-1.299	-0.201	2.508
H15	0.638	1.115	0.565
H16	-2.055	-0.222	0.146
H17	-1.604	1.383	-0.419
H18	-1.327	-0.818	-2.055
H19	-0.168	0.502	-2.112
H20	0.440	-2.200	-1.270
H21	1.333	-0.462	-3.391
H22	3.052	-0.602	-2.981
H23	2.009	-2.041	-2.942
H24	-0.151	-1.787	0.986
H25	1.502	-1.156	1.002

Bonds of each atom but hydrogen, with their lengths:
C1: C2 1.523, H10 1.088, H11 1.090, H12 1.091
C2: C1 1.523, C3 1.519, H13 1.093, H14 1.095
C3: C2 1.519, C4 1.531, C9 1.526, H15 1.095
C4: C3 1.531, C5 1.536, H16 1.093, H17 1.089
C5: C4 1.536, C6 1.548, H18 1.089, H19 1.090
C6: C5 1.548, O7 1.420, C9 1.525, H20 1.096
O7: C6 1.420, C8 1.406
C8: O7 1.406, H21 1.093, H22 1.086, H23 1.095
C9: C3 1.526, C6 1.525, H24 1.094, H25 1.089

SMILES: CC[C@@H]1CC[C@@H](OC)C1